**Enthalpies of homolysis (computed, gas phase, 298.15 K, from a machine-learned potential, ±0.5 kcal/mol)**

C#CCCCCCC:

bond: radicals formed; enthalpy of homolysis (kcal/mol)
C-C: C#C[CH2] + [CH2]CCCC; 78.2
C-C: C#CCCC[CH2] + [CH2]C; 88.1
C-C: C#CCC[CH2] + [CH2]CC; 88.7
C-H: C#C[CH]CCCCC + [H]; 88.8
C-C: C#CCCCC[CH2] + [CH3]; 89.1
C-C: C#CC[CH2] + [CH2]CCC; 89.6
C-H: C#CCCCC[CH]C + [H]; 98.8
C-H: C#CCCC[CH]CC + [H]; 99.0
C-H: C#CCC[CH]CCC + [H]; 99.1
C-H: C#CC[CH]CCCC + [H]; 100.0
C-H: C#CCCCCC[CH2] + [H]; 101.1
C-C: [C]#C + [CH2]CCCCC; 124.9
C-H: [C]#CCCCCCC + [H]; 132.8

C#CCCCCP(C)(C)=O:

C-C: C#C[CH2] + [CH2]CCP(C)(C)=O; 79.0
C-P: C#CCCC[CH2] + C[P](C)=O; 85.1
C-P: C#CCCCC[P](C)=O + [CH3]; 86.6
C-H: C#C[CH]CCCP(C)(C)=O + [H]; 88.4
C-C: C#CC[CH2] + [CH2]CP(C)(C)=O; 89.5
C-C: C#CCC[CH2] + [CH2]P(C)(C)=O; 89.7
C-H: C#CCC[CH]CP(C)(C)=O + [H]; 96.7
C-H: C#CCCC[CH]P(C)(C)=O + [H]; 98.4
C-H: C#CC[CH]CCP(C)(C)=O + [H]; 99.8
C-H: C#CCCCCP([CH2])(C)=O + [H]; 102.6
C-C: [C]#C + [CH2]CCCP(C)(C)=O; 125.6
C-H: [C]#CCCCCP(C)(C)=O + [H]; 132.1